**Computed enthalpies of isomers of C2H6O2Si (isolated molecules, 298.15 K, ±0.011 eV)**

isomer         ΔH relative to the lowest isomer listed (eV)
O=CC[SiH2]O    0.000
C[SiH2]C(=O)O  0.666
O=C(O)C[SiH3]  0.756
CO[SiH2]C=O    1.217
O=COC[SiH3]    1.606